**Conformers (calculated, isolated molecules, atoms numbered as in the SMILES, hydrogens last, ±0.004 eV)**

C=C/C=C(\C(=O)Cc1ccccc1)C(C)(C)C:

conformer: shape, ΔE (eV)
1: C1-C2-C3-C4 176°; C3-C4-C5-O6 122°; C4-C5-C7-C8 -69°; C5-C7-C8-C9 -83°; C3-C4-C14-C15 -95°, 0.000
2: C1-C2-C3-C4 -177°; C3-C4-C5-O6 -122°; C4-C5-C7-C8 74°; C5-C7-C8-C9 -98°; C3-C4-C14-C15 -145°, 0.000
3: C1-C2-C3-C4 -177°; C3-C4-C5-O6 -124°; C4-C5-C7-C8 78°; C5-C7-C8-C9 -102°; C3-C4-C14-C15 -22°, 0.002
4: C1-C2-C3-C4 179°; C3-C4-C5-O6 90°; C4-C5-C7-C8 90°; C5-C7-C8-C9 -105°; C3-C4-C14-C15 -107°, 0.032
5: C1-C2-C3-C4 -175°; C3-C4-C5-O6 -108°; C4-C5-C7-C8 41°; C5-C7-C8-C9 -92°; C3-C4-C14-C15 176°, 0.055

C=C/C=C(/C(=O)Cc1ccccc1)P(C)C:

1: C1-C2-C3-C4 176°; C3-C4-C5-O6 134°; C4-C5-C7-C8 -76°; C5-C7-C8-C9 -81°; C3-C4-P14-C15 148°, 0.000
2: C1-C2-C3-C4 -179°; C3-C4-C5-O6 175°; C4-C5-C7-C8 -71°; C5-C7-C8-C9 -48°; C3-C4-P14-C15 129°, 0.029
3: C1-C2-C3-C4 -177°; C3-C4-C5-O6 -163°; C4-C5-C7-C8 -85°; C5-C7-C8-C9 132°; C3-C4-P14-C15 -139°, 0.031
4: C1-C2-C3-C4 -175°; C3-C4-C5-O6 130°; C4-C5-C7-C8 -65°; C5-C7-C8-C9 104°; C3-C4-P14-C15 176°, 0.049

C=C/C=C(/C(=O)Cc1ccccc1)[S@](C)=O:

1: C1-C2-C3-C4 -177°; C3-C4-C5-O6 -177°; C4-C5-C7-C8 -77°; C5-C7-C8-C9 -54°; C3-C4-S14-C15 107°, 0.000
2: C1-C2-C3-C4 -175°; C3-C4-C5-O6 -8°; C4-C5-C7-C8 72°; C5-C7-C8-C9 48°; C3-C4-S14-C15 82°, 0.024
3: C1-C2-C3-C4 174°; C3-C4-C5-O6 -7°; C4-C5-C7-C8 -68°; C5-C7-C8-C9 -44°; C3-C4-S14-C15 -87°, 0.051
4: C1-C2-C3-C4 176°; C3-C4-C5-O6 7°; C4-C5-C7-C8 -79°; C5-C7-C8-C9 -46°; C3-C4-S14-C15 -96°, 0.051